Geometry (computed, gas phase, Å, at the energy minimum):

NN[C@@]1(N)CN(C(=O)N[C@H]2CCCNC2)CCC[C@H]1F, C12H25FN6O:

Rotational constants (GHz): 0.671, 0.203, 0.196

45
NN[C@@]1(N)CN(C(=O)N[C@H]2CCCNC2)CCC[C@H]1F C12H25FN6O
H -0.091 2.029 1.744
N -1.433 1.771 -4.678
O 2.172 0.125 -0.790
H 0.042 -0.426 -3.633
H 0.051 3.093 -1.501
N -1.056 2.230 -3.382
H -3.257 0.646 -0.813
C -1.386 0.421 -1.760
C 1.394 0.547 0.060
H 0.827 -2.183 -0.107
C -2.307 1.180 -0.819
N 0.557 1.602 -0.192
N -0.252 -2.368 1.678
H -2.264 1.210 -4.563
C 2.145 -1.563 3.011
H -0.679 3.093 0.491
F -2.176 -0.242 -2.714
C -1.771 1.246 0.610
N 1.333 0.014 1.330
C 0.824 -1.735 3.761
C -0.055 -2.765 3.069
H -0.424 3.002 -3.552
H -2.520 1.702 1.260
C 0.488 2.096 -1.554
H 1.521 -3.359 1.023
H 1.300 0.089 -2.718
H -0.700 1.166 -5.039
H 0.437 0.100 1.779
C 1.923 -1.306 1.524
H 0.425 -3.753 3.144
H -0.862 -0.369 -1.216
N 0.535 0.397 -3.310
H -0.918 -2.983 1.231
H 2.734 -0.753 3.440
C -0.479 2.047 0.726
C 1.012 -2.387 0.947
H 0.287 -0.784 3.807
C -0.353 1.255 -2.532
H 1.495 2.177 -1.960
H 1.015 -2.040 4.791
H 2.871 -1.311 0.992
H -2.497 2.176 -1.224
H -1.609 0.227 0.976
H 2.728 -2.482 3.108
H -1.027 -2.829 3.557

C#C[C@@H](Br)CCCCl, C6H8BrCl:

Rotational constants (GHz): 1.574, 0.647, 0.514

16
C#C[C@@H](Br)CCCCl C6H8BrCl
H 2.842 0.421 1.340
C 1.824 0.555 0.988
C -3.355 0.127 -1.019
H 2.247 -0.362 -0.895
Cl 1.705 2.250 0.421
H -0.887 0.683 0.932
H 1.567 -1.430 0.325
C 1.493 -0.432 -0.111
H -0.079 -1.069 -1.433
C -1.034 -0.143 0.241
H 1.148 0.463 1.835
H 0.105 0.676 -1.328
C 0.121 -0.248 -0.746
Br -1.104 -1.729 1.408
C -2.313 -0.002 -0.428
H -4.280 0.239 -1.529

Nc1cc(/C=N/c2cncs2)ccc1O[C@@H](F)COCCB(O)O, C14H17BFN3O4S:

Rotational constants (GHz): 0.472, 0.068, 0.061

41
Nc1cc(/C=N/c2cncs2)ccc1O[C@@H](F)COCCB(O)O C14H17BFN3O4S
H 2.766 -3.629 3.890
C -1.946 -1.007 -0.059
H -4.123 2.009 -1.559
N 1.403 0.243 -0.960
C -3.097 5.131 -3.714
O 5.809 -0.625 2.065
C -2.185 1.080 -1.242
C 3.087 -3.077 3.001
H -2.085 5.287 -4.050
C -3.055 2.123 -1.773
C -0.573 -0.927 -0.217
H 1.920 -0.609 -0.836
H -0.371 1.989 -1.927
H 2.853 -1.284 1.206
H 1.563 -3.988 1.038
H -2.389 -1.862 0.428
C 1.074 -3.426 1.841
H -0.672 -2.133 2.009
N -2.606 3.114 -2.450
H -6.150 6.159 -3.710
H 0.721 -4.130 2.600
C 0.027 0.152 -0.893
C -0.799 1.143 -1.406
H 1.766 0.832 -1.688
H -3.828 -0.049 -0.440
H 5.964 -0.098 1.278
H 4.954 -2.435 3.820
H 3.639 -1.313 4.071
C -5.222 5.628 -3.565
O 3.727 -0.915 1.016
C 4.086 -1.987 3.335
B 4.549 -1.141 2.079
F -0.967 -3.681 0.776
C -2.755 0.008 -0.562
O 0.311 -1.887 0.240
N -4.089 6.001 -4.081
S -5.182 4.199 -2.601
C -3.469 4.083 -2.917
O 1.942 -2.472 2.397
C -0.117 -2.706 1.265
H 3.518 -3.796 2.296

Nc1cc(/C=N\c2cncs2)ccc1O[C@@H](F)COCCB(O)O, C14H17BFN3O4S:

Rotational constants (GHz): 0.649, 0.066, 0.066

41
Nc1cc(/C=N\c2cncs2)ccc1O[C@@H](F)COCCB(O)O C14H17BFN3O4S
H -0.616 4.132 0.695
C -0.100 0.884 -0.078
H 0.003 -1.054 -1.734
H -1.180 -5.333 -3.489
H -2.370 -1.845 -1.394
O -1.059 -3.429 -1.625
H 1.147 -7.696 -1.662
C 1.172 4.656 4.510
C 1.221 0.947 -0.489
H -2.105 -6.456 -2.528
C 1.937 4.617 -0.046
O -0.848 -0.275 -0.040
H -2.435 2.646 1.350
H 0.957 4.148 5.438
C 1.584 6.288 3.119
H 0.489 -4.502 -1.033
F 0.642 -1.975 -0.089
H 2.397 4.904 -0.989
C -2.018 -4.481 -1.720
C -1.383 -5.640 -2.459
H 2.911 2.226 -0.818
C -0.101 3.238 0.367
S 1.383 3.761 3.057
O 0.297 -7.483 -2.053
N 1.280 5.950 4.408
B -0.036 -6.180 -1.826
C 1.231 3.316 -0.041
N -2.127 1.939 0.704
H -2.907 -4.105 -2.237
H 1.745 0.050 -0.782
C 1.674 5.262 2.215
C -0.392 -1.357 -0.764
C -0.785 2.029 0.356
H -2.420 1.016 0.976
H -2.317 -4.777 -0.708
H -1.848 -2.634 0.117
H 1.752 7.320 2.852
C 1.882 2.173 -0.492
O 0.806 -5.412 -1.085
C -1.532 -2.333 -0.888
N 2.071 5.466 0.902

O=C(O)NCn1cc(C(F)F)nc1C[C@@H](F)Oc1conn1, C10H10F3N5O4:

Rotational constants (GHz): 0.378, 0.141, 0.117

32
O=C(O)NCn1cc(C(F)F)nc1C[C@@H](F)Oc1conn1 C10H10F3N5O4
C -1.545 -1.756 1.266
N 2.312 4.524 -3.561
H 0.300 -0.879 -2.233
N 1.609 -1.391 1.323
H -1.371 -2.401 2.109
F -4.095 -1.837 2.469
C 1.529 2.751 -2.640
C -2.620 -1.019 0.865
H 1.974 3.435 -0.553
O 0.963 1.526 -2.691
C -0.405 -0.162 -1.813
N -2.352 -0.359 -0.308
C 1.575 -1.770 2.628
C -3.939 -0.870 1.529
N 1.781 3.409 -3.809
O 2.277 -0.911 3.392
O 2.434 4.662 -2.161
C 1.947 3.538 -1.620
H -0.289 1.902 -1.112
F 1.325 0.867 -0.563
N -0.578 -1.536 0.312
H 2.217 -1.249 4.292
H -4.772 -0.920 0.831
C -1.116 -0.683 -0.612
F -4.018 0.326 2.175
C 0.343 1.114 -1.525
C 0.775 -2.063 0.372
H -1.154 0.057 -2.571
H 0.721 -3.109 0.657
H 1.941 -0.467 1.108
O 1.013 -2.751 3.056
H 1.217 -1.978 -0.614

C=C[C@@H]1CCC[C@@H]2O[C@@H]3NCCC[C@@H]3[C@@]12C[C@@H]1COC[C@H]1Br, C18H28BrNO2:

Rotational constants (GHz): 0.285, 0.187, 0.180

50
C=C[C@@H]1CCC[C@@H]2O[C@@H]3NCCC[C@@H]3[C@@]12C[C@@H]1COC[C@H]1Br C18H28BrNO2
H -2.574 -0.124 -0.742
H 2.601 -0.975 3.599
H 0.564 -3.248 -2.349
H -0.820 -0.127 2.915
H -1.797 1.654 1.587
C 1.201 -1.496 -1.295
C -2.729 2.364 -0.243
C 2.262 0.063 3.613
H -1.752 -2.539 -0.614
H -3.403 0.995 1.302
C -0.525 0.403 -0.578
H 1.636 -1.012 -2.169
C -0.235 -1.024 -1.102
C 1.179 -3.011 -1.478
H 2.179 -3.388 -1.690
H 1.442 1.807 -4.327
C 0.610 -3.718 -0.232
H 0.336 1.976 0.641
H -0.552 -3.235 1.386
H 0.959 -0.883 1.482
H 1.825 -1.243 -0.441
C 0.389 1.824 -2.499
H -0.172 1.533 2.946
H -0.064 -4.525 -0.548
C 0.560 1.504 -3.782
C -0.813 1.440 -1.692
H -3.529 2.014 -0.901
H -0.744 -1.116 -2.068
H 2.874 0.630 4.312
C -0.990 -1.935 -0.090
Br 3.830 0.041 1.208
C -2.471 1.283 0.816
C 2.280 0.640 2.210
H -0.183 0.928 -4.319
C 0.570 0.944 0.365
H 1.153 2.410 -1.998
H 2.358 1.726 2.222
C 0.936 0.195 1.645
H 1.414 -4.172 0.346
H -0.772 3.244 -0.496
C -1.495 2.685 -1.094
O -1.668 -1.077 0.821
H -1.527 0.966 -2.376
C -1.874 0.115 0.078
H -1.784 3.347 -1.912
O 0.898 0.125 4.015
H 1.482 0.999 -0.235
C 0.087 0.469 2.885
N -0.060 -2.753 0.644
H -3.092 3.276 0.231